Isomers, computed (isolated molecules, 298.15 K)

C13H23B2NO7 (±0.014 eV)

isomer: enthalpy above the lowest of these (eV)
O=C(NO)[C@@]12CCCC[C@@]13CCC[C@]3(B(O)O)CO[C@H]2B(O)O: 0.586
O=C(NO)[C@@]12CCCC[C@@]13CCC[C@@]3(B(O)O)CO[C@H]2B(O)O: 0.226
O=C(NO)[C@@]12CCCC[C@@]13CCC[C@@]3(B(O)O)CO[C@@H]2B(O)O: 0.000

C6H12N2O2 (±0.02 eV)

N[C@@H]1COCC[C@H]1/C=N/O: 2.287
C[C@@H]1[C@@H](/C=N/O)CN[C@@H]1O: 2.035
CON1CC[C@@H](C(N)=O)C1: 1.703
C=C(C)N(C(=O)O)N(C)C: 1.471
CC(=O)N[C@@H]1N[C@H]1CCO: 0.880
COC(=O)C/C=N/CCN: 0.868
CC(=O)NC/N=C/CCO: 0.495
CO/C(C)=N/CNC(C)=O: 0.334
CC(=O)N/C=N/CCCO: 0.284
COC(=O)N1CCNCC1: 0.280
CC(=O)N[C@@H](CN)CC=O: 0.124
CC(=O)CNCNC(C)=O: 0.000

C14H13N5 (±0.04 eV)

C#C[C@@H](Nc1c[nH]cc1C)c1nc2ncccc2[nH]1: 1.083
CCc1cncc([C@@H](C)c2cn(C#N)cc2C#N)n1: 0.464
CN(Cc1cc2nccnc2cn1)c1cccnc1: 0.000

C7H14BN5O5S (±0.013 eV)

CO/N=C\NN(c1snnc1B(O)O)[C@@](C)(O)OC: 0.093
CO/N=C/NN(c1snnc1B(O)O)[C@@](C)(O)OC: 0.000